# Bonds broken and formed, computed (gas phase, 298.15 K, bond dissociation enthalpies in kcal/mol, from a machine-learned potential, ±0.5 kcal/mol)

Oc1ccnc(S)c1 + hydrogen chloride (Cl) → Oc1cc(S)ncc1Cl + hydrogen ([H][H]): ΔH 14.8 kcal/mol
  broken: C-H in Oc1ccnc(S)c1 114.8, Cl-H in hydrogen chloride (Cl) 103.0
  formed: C-Cl in Oc1cc(S)ncc1Cl 98.9, H-H in hydrogen ([H][H]) 104.1